## Computed geometry (isolated molecules, Å, at the energy minimum)

14
C5H4FNO3
F 1.3017 1.7313 2.1212
C 0.0267 -2.2808 -1.4427
C 1.2487 1.2169 0.8909
C -0.1274 0.8308 0.5067
N -1.2034 1.7314 0.9233
H -1.5034 -0.4307 -0.3679
O -0.8883 2.9002 1.0873
O -2.3300 1.2748 1.0337
C 0.4805 -1.2292 -0.7471
H -1.0316 -2.4218 -1.6155
H 0.7032 -3.0149 -1.8532
C -0.4459 -0.2613 -0.2043
O 2.2311 1.0350 0.2554
H 1.5380 -1.0817 -0.5877
SMILES: C=C/C=C(\C(=O)F)[N+](=O)[O-]